Effects of one substituent (computed, isolated molecules, 298.15 K, ±1.8 kJ/mol)

Bond dissociation enthalpy:

substituent: molecule | product | bond dissociation enthalpy (kJ/mol)
tert-butyl: CC(C)(C)COCN | CC(C)(C)CO[CH]N + [H] | 396.6
phenyl: NCOCc1ccccc1 | N[CH]OCc1ccccc1 + [H] | 396.7
H: COCN | CO[CH]N + [H] | 396.7
2-hydroxyethyl: NCOCCCO | N[CH]OCCCO + [H] | 396.7
methylthio: CSCOCN | CSCO[CH]N + [H] | 396.8
methylsulfonyl: CS(=O)(=O)COCN | CS(=O)(=O)CO[CH]N + [H] | 397.0
vinyl: C=CCOCN | C=CCO[CH]N + [H] | 397.3
amino: NCOCN | N[CH]OCN + [H] | 397.6
hydroxy: NCOCO | N[CH]OCO + [H] | 397.7
carbamoyl: NCOCC(N)=O | N[CH]OCC(N)=O + [H] | 397.9
trifluoromethyl: NCOCC(F)(F)F | N[CH]OCC(F)(F)F + [H] | 399.4
cyclopropyl: NCOCC1CC1 | N[CH]OCC1CC1 + [H] | 399.6
cyano: N#CCOCN | N#CCO[CH]N + [H] | 400.0
aminomethyl: NCCOCN | N[CH]OCCN + [H] | 400.1
nitro: NCOC[N+](=O)[O-] | N[CH]OC[N+](=O)[O-] + [H] | 400.3
dimethylamino: CN(C)COCN | CN(C)CO[CH]N + [H] | 400.8
carboxy: NCOCC(=O)O | N[CH]OCC(=O)O + [H] | 401.4
chloro: NCOCCl | N[CH]OCCl + [H] | 404.1
fluoro: NCOCF | N[CH]OCF + [H] | 405.4
acetamido: CC(=O)NCOCN | CC(=O)NCO[CH]N + [H] | 405.9

Deprotonation enthalpy:

substituent: molecule | product | deprotonation enthalpy (kJ/mol)
carbamoyl: NC(=O)CC(O)CF | NC(=O)CC([O-])CF | 1467.3
cyano: N#CCC(O)CF | N#CCC([O-])CF | 1486.1
acetamido: CC(=O)NCC(O)CF | CC(=O)NCC([O-])CF | 1487.0
hydroxy: OCC(O)CF | [O-]C(CO)CF | 1495.9
acetyl: CC(=O)CC(O)CF | CC(=O)CC([O-])CF | 1504.3
formyl: O=CCC(O)CF | O=CCC([O-])CF | 1504.8
chloro: OC(CF)CCl | [O-]C(CF)CCl | 1508.9
phenyl: OC(CF)Cc1ccccc1 | [O-]C(CF)Cc1ccccc1 | 1518.0
fluoro: OC(CF)CF | [O-]C(CF)CF | 1520.1
acetoxy: CC(=O)OCC(O)CF | CC(=O)OCC([O-])CF | 1521.6
methoxycarbonyl: COC(=O)CC(O)CF | COC(=O)CC([O-])CF | 1523.2
ethynyl: C#CCC(O)CF | C#CCC([O-])CF | 1525.6
benzyl: OC(CF)CCc1ccccc1 | [O-]C(CF)CCc1ccccc1 | 1526.3
tert-butyl: CC(C)(C)CC(O)CF | CC(C)(C)CC([O-])CF | 1527.1
vinyl: C=CCC(O)CF | C=CCC([O-])CF | 1528.0
isopropyl: CC(C)CC(O)CF | CC(C)CC([O-])CF | 1535.6
cyclopropyl: OC(CF)CC1CC1 | [O-]C(CF)CC1CC1 | 1537.2
aminomethyl: NCCC(O)CF | NCCC([O-])CF | 1540.4
methyl: CCC(O)CF | CCC([O-])CF | 1541.7
H: CC(O)CF | CC([O-])CF | 1548.2